**Conformers, calculated (isolated molecules, atoms numbered as in the SMILES, hydrogens last, machine-learned potential, ±0.1 kcal/mol)**

C=CC/C=C\C=C\[S@](C)=O

conformer: shape, relative energy (kcal/mol)
1: C1-C2-C3-C4 -115°; C2-C3-C4-C5 -119°; C4-C5-C6-C7 -180°; C6-C7-S8-C9 118°, 0.00
2: C1-C2-C3-C4 11°; C2-C3-C4-C5 -115°; C4-C5-C6-C7 -180°; C6-C7-S8-C9 118°, 0.07
3: C1-C2-C3-C4 -11°; C2-C3-C4-C5 106°; C4-C5-C6-C7 179°; C6-C7-S8-C9 119°, 0.08
4: C1-C2-C3-C4 -119°; C2-C3-C4-C5 109°; C4-C5-C6-C7 -180°; C6-C7-S8-C9 119°, 0.32
5: C1-C2-C3-C4 -11°; C2-C3-C4-C5 97°; C4-C5-C6-C7 -178°; C6-C7-S8-C9 -120°, 1.64

C=CC/C=C/C=C/[SiH3]

1: C1-C2-C3-C4 -118°; C2-C3-C4-C5 -117°; C4-C5-C6-C7 -180°, 0.00
2: C1-C2-C3-C4 9°; C2-C3-C4-C5 -117°; C4-C5-C6-C7 -180°, 0.14
3: C1-C2-C3-C4 117°; C2-C3-C4-C5 -10°; C4-C5-C6-C7 -180°, 0.17
4: C1-C2-C3-C4 120°; C2-C3-C4-C5 -119°; C4-C5-C6-C7 -180°, 0.48

C=CC/C=C/C=C\[SiH3]

1: C1-C2-C3-C4 -115°; C2-C3-C4-C5 -117°; C4-C5-C6-C7 -179°, 0.00
2: C1-C2-C3-C4 115°; C2-C3-C4-C5 118°; C4-C5-C6-C7 -179°, 0.00
3: C1-C2-C3-C4 -117°; C2-C3-C4-C5 10°; C4-C5-C6-C7 -179°, 0.08
4: C1-C2-C3-C4 10°; C2-C3-C4-C5 -116°; C4-C5-C6-C7 -178°, 0.14
5: C1-C2-C3-C4 120°; C2-C3-C4-C5 -118°; C4-C5-C6-C7 -178°, 0.48

C=CC/C=C\C=C/[SiH3]

1: C1-C2-C3-C4 12°; C2-C3-C4-C5 -107°; C4-C5-C6-C7 -177°, 0.00
2: C1-C2-C3-C4 12°; C2-C3-C4-C5 -107°; C4-C5-C6-C7 -179°, 0.00
3: C1-C2-C3-C4 -117°; C2-C3-C4-C5 -111°; C4-C5-C6-C7 -177°, 0.01

C=CC/C=C\C=C\[SiH3]

1: C1-C2-C3-C4 114°; C2-C3-C4-C5 114°; C4-C5-C6-C7 180°, 0.00
2: C1-C2-C3-C4 12°; C2-C3-C4-C5 -110°; C4-C5-C6-C7 -180°, 0.02
3: C1-C2-C3-C4 122°; C2-C3-C4-C5 -98°; C4-C5-C6-C7 180°, 0.50
4: C1-C2-C3-C4 -10°; C2-C3-C4-C5 102°; C4-C5-C6-C7 -40°, 2.21
5: C1-C2-C3-C4 -117°; C2-C3-C4-C5 -109°; C4-C5-C6-C7 44°, 2.93

C=CC/C=C/C=C\c1ccc(Cl)cc1

1: C1-C2-C3-C4 116°; C2-C3-C4-C5 -8°; C4-C5-C6-C7 176°; C6-C7-C8-C9 -40°, 0.00
2: C1-C2-C3-C4 115°; C2-C3-C4-C5 115°; C4-C5-C6-C7 -176°; C6-C7-C8-C9 40°, 0.04
3: C1-C2-C3-C4 116°; C2-C3-C4-C5 118°; C4-C5-C6-C7 177°; C6-C7-C8-C9 -41°, 0.06
4: C1-C2-C3-C4 8°; C2-C3-C4-C5 -118°; C4-C5-C6-C7 -176°; C6-C7-C8-C9 -140°, 0.14
5: C1-C2-C3-C4 -120°; C2-C3-C4-C5 119°; C4-C5-C6-C7 -176°; C6-C7-C8-C9 -142°, 0.53